Calculated bonds broken and formed (gas phase, 298.15 K, bond dissociation enthalpies in kJ/mol, ±2 kJ/mol)

CSC1CCN(C#N)C(=O)C1 + chloromethane (CCl) -> methane (C) + CSC1CC(=O)N(C#N)CC1Cl
Broken: H-C in CSC1CCN(C#N)C(=O)C1 417, C-Cl in chloromethane (CCl) 350
Formed: H-C in methane (C) 438, C-Cl in CSC1CC(=O)N(C#N)CC1Cl 347
ΔH = 767 - 785 = -18 kJ/mol

C#CCCCC(=O)OC + chlorine (ClCl) -> hydrogen chloride (Cl) + C#CC(Cl)CCC(=O)OC
Broken: H-C in C#CCCCC(=O)OC 375, Cl-Cl in chlorine (ClCl) 242
Formed: H-Cl in hydrogen chloride (Cl) 431, C-Cl in C#CC(Cl)CCC(=O)OC 299
ΔH = 617 - 730 = -113 kJ/mol